Computed electron affinities of radicals (gas phase, 298.15 K, machine-learned potential, ±0.5 kcal/mol):

radical: anion, electron affinity (kcal/mol)
CC(C)CN(C)C(=O)[CH]C=O: CC(C)CN(C)C(=O)[CH-]C=O, 61.0